**Binding of pairs of molecules (computed, gas phase, best geometry found, against the relaxed molecules far apart, from a machine-learned potential, ±0.004 eV)**

| pair | interaction energy (eV) | closest contact |
| --- | --- | --- |
| FC1CCC1 with toluene (Cc1ccccc1) | -0.089 | H···C 2.83 Å |
| C#C[SiH2]OC with ethylene (C=C) | -0.096 | H···H 2.77 Å |
| NCBr with benzene (c1ccccc1) | -0.214 | H···C 2.66 Å |
| COC#[N+][O-] with chlorobenzene (Clc1ccccc1) | -0.239 | O···H 2.76 Å |
| bromide ([Br-]) with trimethylamine (CN(C)C) | -0.287 | Br···H 2.98 Å |
| OB(O)OCCl with pyridine (c1ccncc1) | -0.473 | H···N 1.79 Å |

17
C#C[SiH2]OC and C=C, interaction energy -0.096 eV
C 0.648 2.518 0.401
C 0.388 1.555 1.092
Si -0.010 0.098 2.125
O 1.050 -1.108 1.864
C 1.237 -1.684 0.580
H 0.878 3.365 -0.200
H -1.383 -0.313 1.775
H 0.095 0.455 3.543
H 1.876 -2.555 0.696
H 0.287 -1.992 0.142
H 1.718 -0.974 -0.094
C -1.708 0.135 -1.657
C -0.555 0.074 -2.319
H -2.583 -0.401 -1.996
H -1.805 0.728 -0.758
H 0.316 0.613 -1.973
H -0.452 -0.513 -3.221

19
NCBr and c1ccccc1, interaction energy -0.214 eV
N -1.479 -1.010 1.098
C -0.639 -1.155 2.204
Br 0.824 -2.551 2.015
H -1.986 -1.850 0.869
H -1.003 -0.657 0.280
H -1.170 -1.501 3.080
H -0.079 -0.252 2.401
C 1.530 0.455 -0.153
C 0.774 1.605 0.054
C -0.295 1.899 -0.788
C -0.605 1.045 -1.841
C 0.154 -0.104 -2.051
C 1.219 -0.401 -1.206
H 2.351 0.217 0.508
H 1.016 2.271 0.871
H -0.886 2.788 -0.622
H -1.435 1.271 -2.495
H -0.088 -0.769 -2.869
H 1.797 -1.301 -1.356